**Bond lengths and angles, computed (gas phase, atoms numbered as in the SMILES, hydrogens last)**

CO/C(CC1CCC1)=N/CC1CCC1:

bond: length (Å)
C1-O2: 1.424
O2-C3: 1.354
C3-C4: 1.505
C4-C5: 1.520
C5-C6: 1.546
C6-C7: 1.544
C7-C8: 1.545
C3=N9: 1.267
N9-C10: 1.450
C10-C11: 1.519
C11-C12: 1.545
C12-C13: 1.545
C13-C14: 1.545
C8-C5: 1.544
C14-C11: 1.545

angle: value (degrees)
C1-O2-C3: 115.5
O2-C3-C4: 110.1
O2-C3-N9: 120.2
C4-C3-N9: 129.7
C3-C4-C5: 111.1
C4-C5-C6: 118.8
C4-C5-C8: 118.8
C6-C5-C8: 88.1
C5-C6-C7: 88.1
C6-C7-C8: 88.1
C7-C8-C5: 88.1
C3-N9-C10: 119.9
N9-C10-C11: 111.4
C10-C11-C12: 119.7

CO/C(CC1CCC1)=N\CC1CCC1:

bond: length (Å)
C1-O2: 1.420
O2-C3: 1.367
C3-C4: 1.503
C4-C5: 1.511
C5-C6: 1.543
C6-C7: 1.545
C7-C8: 1.545
C3=N9: 1.264
N9-C10: 1.456
C10-C11: 1.513
C11-C12: 1.545
C12-C13: 1.545
C13-C14: 1.545
C8-C5: 1.546
C14-C11: 1.545

angle: value (degrees)
C1-O2-C3: 119.6
O2-C3-C4: 118.5
O2-C3-N9: 120.0
C4-C3-N9: 121.5
C3-C4-C5: 113.1
C4-C5-C6: 119.3
C4-C5-C8: 117.7
C6-C5-C8: 88.2
C5-C6-C7: 88.3
C6-C7-C8: 88.1
C7-C8-C5: 88.2
C3-N9-C10: 117.8
N9-C10-C11: 110.6
C10-C11-C12: 118.9